Enthalpies of homolysis of N#CCBCN (computed, isolated molecules, 298.15 K, ±0.4 kcal/mol):

{"bond": "C-C", "radicals_formed": "[C]#N + [CH2]BCN", "enthalpy_of_homolysis_kcal_per_mol": 114.9}
{"bond": "B-H", "radicals_formed": "N#CC[B]CN + [H]", "enthalpy_of_homolysis_kcal_per_mol": 104.9}
{"bond": "N-H", "radicals_formed": "N#CCBC[NH] + [H]", "enthalpy_of_homolysis_kcal_per_mol": 98.8}
{"bond": "C-B", "radicals_formed": "[CH2]C#N + [BH]CN", "enthalpy_of_homolysis_kcal_per_mol": 98.3}
{"bond": "C-B", "radicals_formed": "[BH]CC#N + [CH2]N", "enthalpy_of_homolysis_kcal_per_mol": 96.6}
{"bond": "C-H", "radicals_formed": "N#C[CH]BCN + [H]", "enthalpy_of_homolysis_kcal_per_mol": 88.6}
{"bond": "C-N", "radicals_formed": "[CH2]BCC#N + [NH2]", "enthalpy_of_homolysis_kcal_per_mol": 75.0}
{"bond": "C-H", "radicals_formed": "N#CCB[CH]N + [H]", "enthalpy_of_homolysis_kcal_per_mol": 66.4}